Conformers (calculated, isolated molecules, atoms numbered as in the SMILES, hydrogens last, machine-learned potential, ±0.1 kcal/mol)

C[C@H]1CCCCN1[C@H](Cl)Cc1ccnc(/C=N/O)c1

conformer,shape,relative energy (kcal/mol)
1,C6-N7-C8-Cl9 73°; N7-C8-C10-C11 -55°; C8-C10-C11-C12 118°; N14-C15-C16-N17 -177°; C16-N17-O18-H38 180°; C1 on C2 equatorial; C8 on N7 axial,0.00
2,C6-N7-C8-Cl9 -81°; N7-C8-C10-C11 -54°; C8-C10-C11-C12 121°; N14-C15-C16-N17 -179°; C16-N17-O18-H38 179°; C1 on C2 equatorial; C8 on N7 equatorial,1.13
3,C6-N7-C8-Cl9 -73°; N7-C8-C10-C11 -169°; C8-C10-C11-C12 -102°; N14-C15-C16-N17 180°; C16-N17-O18-H38 -180°,2.94
4,C6-N7-C8-Cl9 74°; N7-C8-C10-C11 -166°; C8-C10-C11-C12 13°; N14-C15-C16-N17 0°; C16-N17-O18-H38 180°; C1 on C2 equatorial; C8 on N7 axial,5.89

C[C@H]1CCCCN1[C@H](Cl)Cc1ccnc(/C=N\O)c1

conformer,shape,relative energy (kcal/mol)
1,C6-N7-C8-Cl9 56°; N7-C8-C10-C11 -61°; C8-C10-C11-C12 -86°; N14-C15-C16-N17 180°; C16-N17-O18-H38 179°; C1 on C2 axial; C8 on N7 equatorial,0.00
2,C6-N7-C8-Cl9 -76°; N7-C8-C10-C11 -55°; C8-C10-C11-C12 -67°; N14-C15-C16-N17 0°; C16-N17-O18-H38 0°; C1 on C2 axial; C8 on N7 axial; hydrogen bond O18-H···N14 1.74 Å,0.42
3,C6-N7-C8-Cl9 -74°; N7-C8-C10-C11 -46°; C8-C10-C11-C12 133°; N14-C15-C16-N17 -1°; C16-N17-O18-H38 0°; C1 on C2 axial; C8 on N7 axial; hydrogen bond O18-H···N14 1.74 Å,0.68
4,C6-N7-C8-Cl9 -76°; N7-C8-C10-C11 -56°; C8-C10-C11-C12 -69°; N14-C15-C16-N17 174°; C16-N17-O18-H38 -180°; C1 on C2 axial; C8 on N7 axial,1.34
5,C6-N7-C8-Cl9 44°; N7-C8-C10-C11 54°; C8-C10-C11-C12 87°; N14-C15-C16-N17 -172°; C16-N17-O18-H38 179°; C1 on C2 axial; C8 on N7 equatorial,2.36

C[C@H]1CCCCN1[C@@H](Cl)Cc1ccnc(/C=N/O)c1

conformer,shape,relative energy (kcal/mol)
1,C6-N7-C8-Cl9 -66°; N7-C8-C10-C11 64°; C8-C10-C11-C12 -86°; N14-C15-C16-N17 -179°; C16-N17-O18-H38 -179°; C1 on C2 axial; C8 on N7 axial,0.00
2,C6-N7-C8-Cl9 -73°; N7-C8-C10-C11 163°; C8-C10-C11-C12 -71°; N14-C15-C16-N17 -178°; C16-N17-O18-H38 180°; C1 on C2 axial; C8 on N7 axial,0.82
3,C6-N7-C8-Cl9 -67°; N7-C8-C10-C11 58°; C8-C10-C11-C12 68°; N14-C15-C16-N17 -180°; C16-N17-O18-H38 179°,1.93
4,C6-N7-C8-Cl9 -68°; N7-C8-C10-C11 58°; C8-C10-C11-C12 77°; N14-C15-C16-N17 -1°; C16-N17-O18-H38 -180°; C1 on C2 axial; C8 on N7 axial,3.46
5,C6-N7-C8-Cl9 64°; N7-C8-C10-C11 167°; C8-C10-C11-C12 -76°; N14-C15-C16-N17 -179°; C16-N17-O18-H38 179°,3.83

C[C@H]1CCCCN1[C@@H](Cl)Cc1ccnc(/C=N\O)c1

conformer,shape,relative energy (kcal/mol)
1,C6-N7-C8-Cl9 -67°; N7-C8-C10-C11 163°; C8-C10-C11-C12 -72°; N14-C15-C16-N17 -177°; C16-N17-O18-H38 -180°; C1 on C2 equatorial; C8 on N7 equatorial,0.00
2,C6-N7-C8-Cl9 -59°; N7-C8-C10-C11 -62°; C8-C10-C11-C12 108°; N14-C15-C16-N17 -1°; C16-N17-O18-H38 0°; C1 on C2 equatorial; C8 on N7 equatorial; hydrogen bond O18-H···N14 1.74 Å,1.37
3,C6-N7-C8-Cl9 61°; N7-C8-C10-C11 165°; C8-C10-C11-C12 -77°; N14-C15-C16-N17 176°; C16-N17-O18-H38 -178°; C1 on C2 axial; C8 on N7 equatorial,2.29
4,C6-N7-C8-Cl9 61°; N7-C8-C10-C11 -71°; C8-C10-C11-C12 -71°; N14-C15-C16-N17 1°; C16-N17-O18-H38 -1°; C1 on C2 axial; C8 on N7 equatorial; hydrogen bond O18-H···N14 1.74 Å,3.22
5,C6-N7-C8-Cl9 -73°; N7-C8-C10-C11 162°; C8-C10-C11-C12 -178°; N14-C15-C16-N17 0°; C16-N17-O18-H38 0°; C1 on C2 axial; C8 on N7 axial; hydrogen bond O18-H···N14 1.74 Å,3.37

C[C@H]1CCCCN[C@H]1C=O

conformer,shape,relative energy (kcal/mol)
1,N7-C8-C9-O10 -6°; hydrogen bond N7-H···O10 2.19 Å,0.00
2,N7-C8-C9-O10 -8°; hydrogen bond N7-H···O10 2.18 Å,0.96
3,N7-C8-C9-O10 -118°,3.33
4,N7-C8-C9-O10 -160°,3.45
5,N7-C8-C9-O10 1°,5.00

C[C@H]1CCCCS1

conformer,shape,relative energy (kcal/mol)
1,C1 on C2 equatorial,0.00
2,differs in other angles,4.81
3,differs in other angles,5.56
4,differs in other angles,5.71